Molecules relaxed and distorted: calculated positions (bohr); atoms in the order of the SMILES, hydrogens last

O=C(O)CNC(=S)Nc1ccc(Cl)cc1

Relaxed:
atom	x (bohr)	y (bohr)	z (bohr)
O1	-2.841	-2.940	3.598
C2	-4.165	-1.221	4.278
O3	-5.893	-1.420	6.121
C4	-4.082	1.439	3.235
N5	-2.376	1.636	1.142
C6	-3.146	1.283	-1.274
S7	-6.148	1.389	-2.204
N8	-1.267	0.925	-2.991
C9	1.289	0.309	-2.511
C10	1.937	-1.606	-0.818
C11	4.462	-2.207	-0.421
C12	6.323	-0.931	-1.761
Cl13	9.465	-1.706	-1.297
C14	5.699	0.951	-3.482
C15	3.179	1.581	-3.834
H16	-5.838	-3.146	6.714
H17	-5.967	1.977	2.616
H18	-3.511	2.712	4.751
H19	-0.533	1.358	1.514
H20	-1.876	0.940	-4.792
H21	0.473	-2.636	0.174
H22	4.981	-3.686	0.885
H23	7.172	1.922	-4.507
H24	2.663	3.070	-5.135

0.0716 hartree higher:
atom	x (bohr)	y (bohr)	z (bohr)
O1	-2.998	-2.919	3.484
C2	-4.142	-1.239	4.240
O3	-6.014	-1.479	6.156
C4	-4.303	1.395	3.290
N5	-2.345	1.717	0.961
C6	-3.164	1.263	-1.282
S7	-6.275	1.276	-2.213
N8	-1.349	0.842	-2.957
C9	1.175	0.281	-2.485
C10	1.869	-1.583	-0.711
C11	4.454	-2.202	-0.365
C12	6.268	-0.827	-1.841
Cl13	9.454	-1.728	-1.356
C14	5.612	0.951	-3.369
C15	3.215	1.562	-3.819
H16	-5.825	-3.130	6.716
H17	-6.021	1.967	2.632
H18	-3.508	2.701	4.840
H19	-0.656	1.319	1.443
H20	-1.934	0.852	-4.877
H21	0.479	-2.719	0.179
H22	5.074	-3.778	0.945
H23	7.157	1.938	-4.526
H24	2.617	3.012	-5.259

COc1ccc(-c2ccc(O)cc2)cc1

0.0057 hartree higher:
atom	x (bohr)	y (bohr)	z (bohr)
C1	-5.589	-2.911	7.201
O2	-5.112	-0.491	6.178
C3	-3.467	-0.368	4.207
C4	-2.243	-2.443	3.155
C5	-0.588	-2.087	1.135
C6	-0.124	0.299	0.133
C7	1.636	0.653	-2.005
C8	1.117	2.391	-3.920
C9	2.766	2.731	-5.935
C10	4.979	1.322	-6.066
O11	6.673	1.568	-7.994
C12	5.536	-0.421	-4.180
C13	3.874	-0.741	-2.178
C14	-1.382	2.360	1.222
C15	-3.027	2.039	3.225
H16	-3.860	-3.771	7.926
H17	-6.521	-4.286	5.657
H18	-6.908	-2.623	8.744
H19	-2.561	-4.329	3.862
H20	0.321	-3.721	0.310
H21	-0.619	3.467	-3.862
H22	2.319	4.073	-7.414
H23	6.086	2.852	-9.132
H24	7.272	-1.489	-4.294
H25	4.344	-2.069	-0.698
H26	-1.027	4.244	0.511
H27	-3.979	3.633	4.077

Relaxed:
atom	x (bohr)	y (bohr)	z (bohr)
C1	-5.589	-2.911	7.201
O2	-5.112	-0.491	6.178
C3	-3.467	-0.368	4.207
C4	-2.243	-2.443	3.155
C5	-0.588	-2.087	1.135
C6	-0.124	0.299	0.133
C7	1.636	0.653	-2.005
C8	1.117	2.391	-3.920
C9	2.766	2.731	-5.935
C10	4.979	1.322	-6.066
O11	6.673	1.568	-7.994
C12	5.536	-0.421	-4.180
C13	3.874	-0.741	-2.178
C14	-1.382	2.360	1.222
C15	-3.027	2.039	3.225
H16	-3.860	-3.771	7.926
H17	-6.437	-4.162	5.797
H18	-6.908	-2.623	8.744
H19	-2.561	-4.329	3.862
H20	0.321	-3.721	0.310
H21	-0.619	3.467	-3.862
H22	2.319	4.073	-7.414
H23	6.086	2.852	-9.132
H24	7.272	-1.489	-4.294
H25	4.344	-2.069	-0.698
H26	-1.027	4.244	0.511
H27	-3.979	3.633	4.077

CS/C(C)=N\O

Relaxed:
atom	x (bohr)	y (bohr)	z (bohr)
C1	1.384	-1.542	-3.416
S2	1.435	1.410	-1.700
C3	-0.311	0.862	1.077
C4	0.631	2.291	3.332
N5	-2.286	-0.495	1.404
O6	-3.144	-1.645	-0.825
H7	-0.373	-1.798	-4.430
H8	2.963	-1.408	-4.725
H9	1.696	-3.112	-2.134
H10	2.456	1.555	3.935
H11	-0.725	2.131	4.865
H12	0.887	4.278	2.857
H13	-4.615	-2.526	-0.241

0.1529 hartree higher:
atom	x (bohr)	y (bohr)	z (bohr)
C1	1.481	-1.468	-3.023
S2	1.803	1.605	-1.768
C3	-0.324	0.765	1.061
C4	0.714	2.243	3.218
N5	-2.224	-0.400	1.421
O6	-2.727	-1.835	-0.274
H7	-0.159	-1.984	-4.490
H8	2.539	-1.604	-4.465
H9	1.940	-3.368	-2.289
H10	2.509	1.407	4.288
H11	-0.780	2.014	5.019
H12	1.021	4.255	3.064
H13	-4.641	-2.424	0.036

CO/C=C/C=C/C=C\C(F)(F)F

0.1414 hartree higher:
atom	x (bohr)	y (bohr)	z (bohr)
C1	7.583	-0.619	-2.327
O2	7.335	-1.174	0.428
C3	5.243	-0.799	1.502
C4	2.889	-0.453	0.264
C5	0.751	-0.122	1.822
C6	-1.689	0.086	0.375
C7	-3.884	0.482	1.805
C8	-6.257	0.543	1.325
C9	-7.318	1.060	-1.075
F10	-8.605	3.278	-1.268
F11	-9.015	-0.563	-2.055
F12	-5.762	0.908	-3.176
H13	9.384	-1.019	-2.380
H14	6.767	1.150	-2.856
H15	6.297	-2.154	-3.102
H16	5.242	-1.088	3.777
H17	3.133	-0.083	-1.750
H18	0.814	-0.772	3.648
H19	-1.861	0.163	-1.470
H20	-3.499	0.229	4.189
H21	-7.910	0.614	2.912

Relaxed:
atom	x (bohr)	y (bohr)	z (bohr)
C1	7.624	-0.719	-2.246
O2	7.480	-1.003	0.416
C3	5.157	-0.831	1.430
C4	2.959	-0.415	0.225
C5	0.614	-0.283	1.610
C6	-1.660	0.136	0.539
C7	-3.925	0.258	2.064
C8	-6.335	0.661	1.379
C9	-7.356	1.100	-1.203
F10	-8.539	3.342	-1.337
F11	-9.089	-0.657	-1.800
F12	-5.624	1.075	-3.040
H13	9.603	-0.918	-2.733
H14	6.944	1.141	-2.816
H15	6.516	-2.175	-3.192
H16	5.229	-1.077	3.458
H17	2.887	-0.166	-1.801
H18	0.719	-0.538	3.644
H19	-1.788	0.391	-1.480
H20	-3.620	-0.018	4.072
H21	-7.795	0.696	2.806